# Computed reaction enthalpies from bond strengths (isolated molecules, 298.15 K, bond dissociation enthalpies in kJ/mol, ±2 kJ/mol)

NCC=CC=NC(=O)O + ammonia (N) -> hydrazine (NN) + CC=CC=NC(=O)O
Broken: N-C in NCC=CC=NC(=O)O 280.5, N-H in ammonia (N) 448.6
Formed: N-N in hydrazine (NN) 273.5, C-H in CC=CC=NC(=O)O 350.5
ΔH = 729.1 - 624.0 = 105.1 kJ/mol